# Acidities of C=CN(C)CS(C)(=O)=O (computed, isolated molecules, 298.15 K, machine-learned potential, ±0.5 kcal/mol)

ion formed: atom, deprotonation enthalpy (kcal/mol)
C=CN(C)[CH-]S(C)(=O)=O: C, 362.1
C=CN(C)CS([CH2-])(=O)=O: C, 362.3